Geometry, calculated (gas phase, Å, at the energy minimum)

17
C5H6BrNO4
C -0.643 -1.961 0.296
O 0.435 1.982 0.018
H 2.648 4.253 0.504
H -0.313 -4.007 0.730
Br 0.235 4.665 1.168
O -0.334 -1.519 1.369
H -1.513 0.714 -1.259
C 0.447 0.681 -0.421
H -1.646 -3.696 -0.411
C -0.992 0.210 -0.449
C 1.707 3.726 0.482
C -0.645 -3.401 -0.105
H -1.467 0.451 0.500
O -1.054 -1.173 -0.729
N 1.710 2.554 0.001
O 1.406 0.057 -0.738
H 0.018 -3.536 -0.957

Structure: CC(=O)OCC(=O)O/N=C\Br